Calculated conformers (isolated molecules, atoms numbered as in the SMILES, hydrogens last, machine-learned potential, ±0.1 kcal/mol):

Cc1c(CNc2cnon2)cccc1[C@H](C)[C@H]1CCSC1:

| conformer | shape | relative energy (kcal/mol) |
| --- | --- | --- |
| 1 | C2-C3-C4-N5 -69°; C3-C4-N5-C6 179°; C4-N5-C6-C7 171°; C13-C14-C15-C16 67°; C14-C15-C17-C18 -174° | 0.00 |
| 2 | C2-C3-C4-N5 -69°; C3-C4-N5-C6 -71°; C4-N5-C6-C7 165°; C13-C14-C15-C16 69°; C14-C15-C17-C18 -173° | 0.93 |
| 3 | C2-C3-C4-N5 -77°; C3-C4-N5-C6 -178°; C4-N5-C6-C7 168°; C13-C14-C15-C16 34°; C14-C15-C17-C18 73° | 1.34 |
| 4 | C2-C3-C4-N5 73°; C3-C4-N5-C6 177°; C4-N5-C6-C7 32°; C13-C14-C15-C16 65°; C14-C15-C17-C18 -174° | 1.45 |
| 5 | C2-C3-C4-N5 -74°; C3-C4-N5-C6 -176°; C4-N5-C6-C7 -32°; C13-C14-C15-C16 35°; C14-C15-C17-C18 75° | 2.72 |

Cc1c(CNc2cnon2)cccc1[C@H](C)[C@@H]1CCSC1:

| conformer | shape | relative energy (kcal/mol) |
| --- | --- | --- |
| 1 | C2-C3-C4-N5 74°; C3-C4-N5-C6 176°; C4-N5-C6-C7 -170°; C13-C14-C15-C16 76°; C14-C15-C17-C18 -48° | 0.00 |
| 2 | C2-C3-C4-N5 -72°; C3-C4-N5-C6 -72°; C4-N5-C6-C7 166°; C13-C14-C15-C16 61°; C14-C15-C17-C18 -58° | 0.40 |
| 3 | C2-C3-C4-N5 71°; C3-C4-N5-C6 177°; C4-N5-C6-C7 -172°; C13-C14-C15-C16 48°; C14-C15-C17-C18 61° | 1.16 |
| 4 | C2-C3-C4-N5 -70°; C3-C4-N5-C6 -180°; C4-N5-C6-C7 170°; C13-C14-C15-C16 -122°; C14-C15-C17-C18 -54° | 1.96 |

C=CO[C@H](/C=C/CN)c1ccco1:

| conformer | shape | relative energy (kcal/mol) |
| --- | --- | --- |
| 1 | C1-C2-O3-C4 1°; C2-O3-C4-C5 -77°; O3-C4-C5-C6 129°; C5-C6-C7-N8 123°; C6-C7-N8-H22 176° | 0.00 |
| 2 | C1-C2-O3-C4 0°; C2-O3-C4-C5 -163°; O3-C4-C5-C6 122°; C5-C6-C7-N8 1°; C6-C7-N8-H22 -59° | 0.04 |
| 3 | C1-C2-O3-C4 -1°; C2-O3-C4-C5 -163°; O3-C4-C5-C6 -135°; C5-C6-C7-N8 -125°; C6-C7-N8-H22 -177° | 0.32 |
| 4 | C1-C2-O3-C4 3°; C2-O3-C4-C5 -81°; O3-C4-C5-C6 129°; C5-C6-C7-N8 -117°; C6-C7-N8-H22 51° | 0.42 |
| 5 | C1-C2-O3-C4 7°; C2-O3-C4-C5 -82°; O3-C4-C5-C6 -6°; C5-C6-C7-N8 -117°; C6-C7-N8-H22 52° | 0.60 |

C=CO[C@H](/C=C\CN)c1ccco1:

| conformer | shape | relative energy (kcal/mol) |
| --- | --- | --- |
| 1 | C1-C2-O3-C4 -3°; C2-O3-C4-C5 -163°; O3-C4-C5-C6 143°; C5-C6-C7-N8 99°; C6-C7-N8-H22 -58° | 0.00 |
| 2 | C1-C2-O3-C4 4°; C2-O3-C4-C5 -76°; O3-C4-C5-C6 159°; C5-C6-C7-N8 -136°; C6-C7-N8-H22 -176° | 0.33 |
| 3 | C1-C2-O3-C4 -1°; C2-O3-C4-C5 -79°; O3-C4-C5-C6 133°; C5-C6-C7-N8 -133°; C6-C7-N8-H22 64° | 0.76 |
| 4 | C1-C2-O3-C4 -2°; C2-O3-C4-C5 -163°; O3-C4-C5-C6 127°; C5-C6-C7-N8 -119°; C6-C7-N8-H22 54° | 1.20 |
| 5 | C1-C2-O3-C4 4°; C2-O3-C4-C5 -73°; O3-C4-C5-C6 -40°; C5-C6-C7-N8 -129°; C6-C7-N8-H22 71° | 1.55 |